Computed reaction enthalpies from bond strengths (isolated molecules, 298.15 K, bond dissociation enthalpies in kJ/mol, machine-learned potential, ±2 kJ/mol)

NCOCO + C → CO + COCN: ΔH 59.5 kJ/mol
  broken: O-C in NCOCO 406.6, C-H in C 438.0
  formed: O-C in CO 384.1, C-H in COCN 401.0

NCC1CCNCC1N + C → CCN + NC1CCCNC1: ΔH 18.7 kJ/mol
  broken: C-C in NCC1CCNCC1N 343.4, C-H in C 438.0
  formed: C-C in CCN 345.1, C-H in NC1CCCNC1 417.6

C#Cc1ncccn1 + BrBr → C#CBr + Brc1ncccn1: ΔH 25.1 kJ/mol
  broken: C-C in C#Cc1ncccn1 555.9, Br-Br in BrBr 192.5
  formed: C-Br in C#CBr 398.6, C-Br in Brc1ncccn1 324.7